## Enthalpies of isomers, calculated (gas phase, 298.15 K)

### C9H8N2O3 (±1 kJ/mol)

isomer,relative enthalpy (kJ/mol)
O=[N+]([O-])c1ccc(/N=C\C=C/O)cc1,43
O=[N+]([O-])c1ccc(/N=C\C=C\O)cc1,36
O=[N+]([O-])c1ccc(/N=C/C=C/O)cc1,33
O=[N+]([O-])c1ccc(/N=C/C=C\O)cc1,0

### C12H14N2 (±3 kJ/mol)

isomer,relative enthalpy (kJ/mol)
CN1CCCCc2c(C#N)cccc21,63
CNc1cc(NC)c2ccccc2c1,26
CNc1cc2ccccc2cc1NC,19
CC(C)(C)c1cnc2ccccc2n1,1
CC(C)(C)c1ccc2cnccc2n1,0

### C4H5F3OS (±1.7 kJ/mol)

isomer,relative enthalpy (kJ/mol)
C[S@](=O)/C=C/C(F)(F)F,126
FC(F)(F)[C@H]1COCS1,38
COC(=S)CC(F)(F)F,35
O=CCSCC(F)(F)F,25
O=C(CS)CC(F)(F)F,0